Isomers, calculated (gas phase, 298.15 K)

C8H8O3 (±0.9 kJ/mol)

| isomer | ΔH relative to the lowest isomer listed (kJ/mol) |
| --- | --- |
| C#C[C@@H]1CC[C@@H](C(=O)O)C1=O | 0 |
| C#C[C@@H]1CC[C@H](C(=O)O)C1=O | 2 |

C6H12F2N2O (±2 kJ/mol)

| isomer | ΔH relative to the lowest isomer listed (kJ/mol) |
| --- | --- |
| CC(C)(C)NC(=O)NC(F)F | 0 |
| CCCNC(=O)[C@@H](N)C(F)F | 48 |
| CN(C)CN(C=O)CC(F)F | 137 |
| CN(C)COC(=N)CC(F)F | 164 |

C8H15F (±1.7 kJ/mol)

| isomer | ΔH relative to the lowest isomer listed (kJ/mol) |
| --- | --- |
| CC[C@@H]1CCC[C@H](F)C1 | 0 |
| CC[C@H]1CC[C@H](F)CC1 | 0 |
| C=CC[C@@H](F)C(C)(C)C | 76 |
| C=CCC[C@@H](F)C(C)C | 83 |
| CC(C)(C)C/C=C/CF | 85 |